**Enthalpies of isomers, computed (gas phase, 298.15 K, machine-learned potential, ±2 kJ/mol)**

C11H15FN2O2

{"isomer": "C#C[C@]1(F)CC[C@H]2NC[C@H]([N+](=O)[O-])C[C@@H]2C1", "delta_h_relative_to_the_lowest_isomer_listed_kj_per_mol": 373}
{"isomer": "COC[C@H](N)C(=O)NCc1ccc(F)cc1", "delta_h_relative_to_the_lowest_isomer_listed_kj_per_mol": 6}
{"isomer": "COc1ccc([C@H](N)C(=O)NCCF)cc1", "delta_h_relative_to_the_lowest_isomer_listed_kj_per_mol": 0}

C6H9NO2

{"isomer": "COC(=O)C#CCCN", "delta_h_relative_to_the_lowest_isomer_listed_kj_per_mol": 61}
{"isomer": "CC(=O)NCC#CCO", "delta_h_relative_to_the_lowest_isomer_listed_kj_per_mol": 43}
{"isomer": "CC(=O)NC#CCCO", "delta_h_relative_to_the_lowest_isomer_listed_kj_per_mol": 41}
{"isomer": "NC(=O)CC#CCCO", "delta_h_relative_to_the_lowest_isomer_listed_kj_per_mol": 0}